## Bond dissociation enthalpy by substituent, calculated (isolated molecules, 298.15 K, ±0.5 kcal/mol)

substituent: molecule; product; bond dissociation enthalpy (kcal/mol)
acetyl: CC(=O)CC(=O)OCCl; [CH2]C(C)=O + O=[C]OCCl; 87.0
methoxy: COCC(=O)OCCl; [CH2]OC + O=[C]OCCl; 87.8
hydroxymethyl: O=C(CCO)OCCl; O=[C]OCCl + [CH2]CO; 96.8
nitro: O=C(C[N+](=O)[O-])OCCl; O=[C]OCCl + [CH2][N+](=O)[O-]; 87.9
cyclopropyl: O=C(CC1CC1)OCCl; O=[C]OCCl + [CH2]C1CC1; 90.0

carboxymethyl: CC(=O)CC(Br)CCCC(=O)O; CC(=O)C[C](Br)CCCC(=O)O + [H]; 97.1
chloro: CC(=O)CC(Br)CCCl; CC(=O)C[C](Br)CCCl + [H]; 97.5
propargyl: C#CCCCC(Br)CC(C)=O; C#CCCC[C](Br)CC(C)=O + [H]; 97.0
2-thienyl: CC(=O)CC(Br)CCc1cccs1; CC(=O)C[C](Br)CCc1cccs1 + [H]; 96.7
H: CCC(Br)CC(C)=O; CC[C](Br)CC(C)=O + [H]; 97.5

vinyl: C=CCC(=O)CC; C=CCC(=O)[CH]C + [H]; 91.2
cyano: CCC(=O)CC#N; C[CH]C(=O)CC#N + [H]; 90.4
ethyl: CCCC(=O)CC; C[CH]C(=O)CCC + [H]; 91.5
aminomethyl: CCC(=O)CCN; C[CH]C(=O)CCN + [H]; 91.4
methoxy: CCC(=O)COC; C[CH]C(=O)COC + [H]; 90.6